Bond lengths and angles, calculated (gas phase, atoms numbered as in the SMILES, hydrogens last)

CN(C)[C@@](O)(C1CCC1)[C@H]1CN1

| bond | length (Å) |
| --- | --- |
| C1-N2 | 1.459 |
| N2-C3 | 1.459 |
| N2-C4 | 1.449 |
| C4-O5 | 1.425 |
| C4-C6 | 1.535 |
| C6-C7 | 1.550 |
| C7-C8 | 1.540 |
| C8-C9 | 1.541 |
| C4-C10 | 1.523 |
| C10-C11 | 1.478 |
| C11-N12 | 1.468 |
| C9-C6 | 1.550 |
| N12-C10 | 1.472 |

| angle | value (degrees) |
| --- | --- |
| C1-N2-C3 | 109.3 |
| C1-N2-C4 | 113.4 |
| C3-N2-C4 | 114.0 |
| N2-C4-O5 | 110.6 |
| N2-C4-C6 | 110.7 |
| N2-C4-C10 | 109.4 |
| O5-C4-C6 | 110.2 |
| O5-C4-C10 | 108.6 |
| C6-C4-C10 | 107.2 |
| C4-C6-C7 | 117.8 |
| C4-C6-C9 | 121.4 |
| C7-C6-C9 | 87.4 |
| C6-C7-C8 | 88.5 |
| C7-C8-C9 | 88.0 |

CN(C)[C@@H](O)[C@@](C)(C[C@@H](N)Br)c1ncsn1

| bond | length (Å) |
| --- | --- |
| C1-N2 | 1.456 |
| N2-C3 | 1.453 |
| N2-C4 | 1.445 |
| C4-O5 | 1.421 |
| C4-C6 | 1.554 |
| C6-C7 | 1.535 |
| C6-C8 | 1.553 |
| C8-C9 | 1.515 |
| C9-N10 | 1.408 |
| C9-Br11 | 2.038 |
| C6-C12 | 1.510 |
| C12:N13 | 1.374 |
| N13:C14 | 1.304 |
| C14:S15 | 1.702 |
| S15:N16 | 1.643 |
| N16:C12 | 1.316 |

| angle | value (degrees) |
| --- | --- |
| C1-N2-C3 | 109.9 |
| C1-N2-C4 | 110.5 |
| C3-N2-C4 | 115.8 |
| N2-C4-O5 | 114.3 |
| N2-C4-C6 | 114.4 |
| O5-C4-C6 | 112.7 |
| C4-C6-C7 | 109.8 |
| C4-C6-C8 | 108.7 |
| C4-C6-C12 | 115.2 |
| C7-C6-C8 | 105.6 |
| C7-C6-C12 | 108.9 |
| C8-C6-C12 | 108.2 |
| C6-C8-C9 | 116.7 |
| C8-C9-N10 | 112.8 |

CN(C)[C@@H](O)[C@@](C)(C[C@H](N)Br)c1ncsn1

| bond | length (Å) |
| --- | --- |
| C1-N2 | 1.455 |
| N2-C3 | 1.457 |
| N2-C4 | 1.446 |
| C4-O5 | 1.420 |
| C4-C6 | 1.551 |
| C6-C7 | 1.526 |
| C6-C8 | 1.558 |
| C8-C9 | 1.516 |
| C9-N10 | 1.408 |
| C9-Br11 | 2.035 |
| C6-C12 | 1.510 |
| C12:N13 | 1.377 |
| N13:C14 | 1.306 |
| C14:S15 | 1.700 |
| S15:N16 | 1.645 |
| N16:C12 | 1.315 |

| angle | value (degrees) |
| --- | --- |
| C1-N2-C3 | 109.7 |
| C1-N2-C4 | 115.7 |
| C3-N2-C4 | 110.2 |
| N2-C4-O5 | 114.4 |
| N2-C4-C6 | 114.2 |
| O5-C4-C6 | 112.1 |
| C4-C6-C7 | 109.3 |
| C4-C6-C8 | 109.1 |
| C4-C6-C12 | 112.3 |
| C7-C6-C8 | 111.7 |
| C7-C6-C12 | 110.0 |
| C8-C6-C12 | 104.3 |
| C6-C8-C9 | 116.5 |
| C8-C9-N10 | 114.5 |

CN(C)[C@@H](O)[C@@H](COc1ccncc1)c1scc2ccccc12

| bond | length (Å) |
| --- | --- |
| C1-N2 | 1.457 |
| N2-C3 | 1.456 |
| N2-C4 | 1.433 |
| C4-O5 | 1.427 |
| C4-C6 | 1.538 |
| C6-C7 | 1.520 |
| C7-O8 | 1.421 |
| O8-C9 | 1.350 |
| C9:C10 | 1.390 |
| C10:C11 | 1.393 |
| C11:N12 | 1.331 |
| N12:C13 | 1.340 |
| C13:C14 | 1.383 |
| C6-C15 | 1.506 |
| C15:S16 | 1.707 |
| S16:C17 | 1.691 |
| C17:C18 | 1.383 |
| C18:C19 | 1.427 |
| C19:C20 | 1.361 |
| C20:C21 | 1.429 |
| C21:C22 | 1.363 |
| C22:C23 | 1.432 |
| C14:C9 | 1.394 |
| C23:C15 | 1.395 |
| C23:C18 | 1.442 |

| angle | value (degrees) |
| --- | --- |
| C1-N2-C3 | 110.2 |
| C1-N2-C4 | 114.5 |
| C3-N2-C4 | 111.6 |
| N2-C4-O5 | 110.0 |
| N2-C4-C6 | 112.1 |
| O5-C4-C6 | 110.0 |
| C4-C6-C7 | 112.1 |
| C4-C6-C15 | 111.6 |
| C7-C6-C15 | 113.5 |
| C6-C7-O8 | 108.4 |
| C7-O8-C9 | 117.3 |
| O8-C9-C10 | 124.9 |
| O8-C9-C14 | 116.7 |
| C10-C9-C14 | 118.4 |

CN(C)[C@@H](O)[C@H](COc1ccncc1)c1scc2ccccc12

| bond | length (Å) |
| --- | --- |
| C1-N2 | 1.452 |
| N2-C3 | 1.452 |
| N2-C4 | 1.443 |
| C4-O5 | 1.416 |
| C4-C6 | 1.543 |
| C6-C7 | 1.522 |
| C7-O8 | 1.424 |
| O8-C9 | 1.350 |
| C9:C10 | 1.394 |
| C10:C11 | 1.383 |
| C11:N12 | 1.340 |
| N12:C13 | 1.331 |
| C13:C14 | 1.393 |
| C6-C15 | 1.499 |
| C15:S16 | 1.710 |
| S16:C17 | 1.695 |
| C17:C18 | 1.383 |
| C18:C19 | 1.427 |
| C19:C20 | 1.362 |
| C20:C21 | 1.430 |
| C21:C22 | 1.363 |
| C22:C23 | 1.429 |
| C14:C9 | 1.390 |
| C23:C15 | 1.391 |
| C23:C18 | 1.439 |

| angle | value (degrees) |
| --- | --- |
| C1-N2-C3 | 112.0 |
| C1-N2-C4 | 115.4 |
| C3-N2-C4 | 116.1 |
| N2-C4-O5 | 108.8 |
| N2-C4-C6 | 117.7 |
| O5-C4-C6 | 105.0 |
| C4-C6-C7 | 110.7 |
| C4-C6-C15 | 112.5 |
| C7-C6-C15 | 112.2 |
| C6-C7-O8 | 107.1 |
| C7-O8-C9 | 117.7 |
| O8-C9-C10 | 116.7 |
| O8-C9-C14 | 124.9 |
| C10-C9-C14 | 118.4 |

CN(C)[C@@H](O)[C@@H]1S[C@@](F)(C(F)(F)F)CCN1C(F)F

| bond | length (Å) |
| --- | --- |
| C1-N2 | 1.448 |
| N2-C3 | 1.453 |
| N2-C4 | 1.440 |
| C4-O5 | 1.410 |
| C4-C6 | 1.545 |
| C6-S7 | 1.845 |
| S7-C8 | 1.797 |
| C8-F9 | 1.394 |
| C8-C10 | 1.536 |
| C10-F11 | 1.334 |
| C10-F12 | 1.332 |
| C10-F13 | 1.327 |
| C8-C14 | 1.517 |
| C14-C15 | 1.524 |
| C15-N16 | 1.457 |
| N16-C17 | 1.404 |
| C17-F18 | 1.352 |
| C17-F19 | 1.373 |
| N16-C6 | 1.444 |

| angle | value (degrees) |
| --- | --- |
| C1-N2-C3 | 112.5 |
| C1-N2-C4 | 116.3 |
| C3-N2-C4 | 115.7 |
| N2-C4-O5 | 109.3 |
| N2-C4-C6 | 116.7 |
| O5-C4-C6 | 103.6 |
| C4-C6-S7 | 110.7 |
| C4-C6-N16 | 112.0 |
| S7-C6-N16 | 115.0 |
| C6-S7-C8 | 99.6 |
| S7-C8-F9 | 111.0 |
| S7-C8-C10 | 107.9 |
| S7-C8-C14 | 114.3 |
| F9-C8-C10 | 105.0 |